# Bonds broken and formed, computed (isolated molecules, 298.15 K, bond dissociation enthalpies in kcal/mol, ±0.5 kcal/mol)

OCC1OCOO1 + hydrogen peroxide, OO -> water, O + OC(O)C1OCOO1: ΔH -70.5 kcal/mol
  broken: H-C in OCC1OCOO1 94.4, O-O in hydrogen peroxide, OO 50.1
  formed: H-O in water, O 118.6, C-O in OC(O)C1OCOO1 96.4

[N-]=[N+]=CCC1CC1 + hydrogen bromide, Br -> [N-]=[N+]=CBr + methylcyclopropane, CC1CC1: ΔH 11.8 kcal/mol
  broken: C-C in [N-]=[N+]=CCC1CC1 83.1, Br-H in hydrogen bromide, Br 87.2
  formed: C-Br in [N-]=[N+]=CBr 60.0, C-H in methylcyclopropane, CC1CC1 98.5

CC(=O)Cc1ccn[nH]1 + hydrogen chloride, Cl -> CC(=O)Cc1[nH]ncc1Cl + hydrogen, [H][H]: ΔH 16.9 kcal/mol
  broken: C-H in CC(=O)Cc1ccn[nH]1 120.2, Cl-H in hydrogen chloride, Cl 103.0
  formed: C-Cl in CC(=O)Cc1[nH]ncc1Cl 102.2, H-H in hydrogen, [H][H] 104.1

C#CCCCCCC(F)(F)F + hydrogen peroxide, OO -> OCCCCCC(F)(F)F + hydroxyacetylene, C#CO: ΔH -41.2 kcal/mol
  broken: C-C in C#CCCCCCC(F)(F)F 125.3, O-O in hydrogen peroxide, OO 50.1
  formed: C-O in OCCCCCC(F)(F)F 94.2, C-O in hydroxyacetylene, C#CO 122.4

CN(CB(O)O)C(=O)Cc1ccc(Cl)cc1 + bromine, BrBr -> CN(CB(O)O)C(=O)CBr + Clc1ccc(Br)cc1: ΔH -0.6 kcal/mol
  broken: C-C in CN(CB(O)O)C(=O)Cc1ccc(Cl)cc1 100.3, Br-Br in bromine, BrBr 46.0
  formed: C-Br in CN(CB(O)O)C(=O)CBr 64.8, C-Br in Clc1ccc(Br)cc1 82.1

OCOc1nnn[nH]1 + hydrogen, [H][H] -> COc1nnn[nH]1 + water, O: ΔH -12.0 kcal/mol
  broken: C-O in OCOc1nnn[nH]1 103.1, H-H in hydrogen, [H][H] 104.1
  formed: C-H in COc1nnn[nH]1 100.6, O-H in water, O 118.6

CC(=O)Oc1ncccc1C(F)(F)F + ammonia, N -> CC(=O)ON + 3-trifluoromethylpyridine, FC(F)(F)c1cccnc1: ΔH 40.4 kcal/mol
  broken: O-C in CC(=O)Oc1ncccc1C(F)(F)F 98.2, N-H in ammonia, N 107.2
  formed: O-N in CC(=O)ON 57.0, C-H in 3-trifluoromethylpyridine, FC(F)(F)c1cccnc1 108.0